## Conformers (computed, gas phase, atoms numbered as in the SMILES, hydrogens last, machine-learned potential, ±0.004 eV)

### COC(=O)CN(C=O)CC(=O)OC

conformer: shape, ΔE (eV)
- 1: C1-O2-C3-O4 -1°; O2-C3-C5-N6 -179°; C3-C5-N6-C7 102°; C5-N6-C7-O8 2°; C5-N6-C9-C10 -69°, 0.000
- 2: C1-O2-C3-O4 0°; O2-C3-C5-N6 -175°; C3-C5-N6-C7 75°; C5-N6-C7-O8 6°; C5-N6-C9-C10 63°, 0.027
- 3: C1-O2-C3-O4 1°; O2-C3-C5-N6 -179°; C3-C5-N6-C7 -107°; C5-N6-C7-O8 -1°; C5-N6-C9-C10 73°, 0.050
- 4: C1-O2-C3-O4 0°; O2-C3-C5-N6 -166°; C3-C5-N6-C7 114°; C5-N6-C7-O8 2°; C5-N6-C9-C10 101°, 0.077

### OCC[C@H]1[C@H](O)[C@H](Cl)C[C@H]1Cl

- 1: H12-O1-C2-C3 -79°; O1-C2-C3-C4 53°; C2-C3-C4-C5 53°; C4-C5-O6-H19 -165°; hydrogen bond O1-H···O6 2.13 Å, 0.000
- 2: H12-O1-C2-C3 74°; O1-C2-C3-C4 -73°; C2-C3-C4-C5 66°; C4-C5-O6-H19 -72°; hydrogen bond O1-H···O6 1.91 Å, 0.014
- 3: H12-O1-C2-C3 -177°; O1-C2-C3-C4 -55°; C2-C3-C4-C5 -177°; C4-C5-O6-H19 -74°, 0.042
- 4: H12-O1-C2-C3 -82°; O1-C2-C3-C4 52°; C2-C3-C4-C5 52°; C4-C5-O6-H19 -82°; hydrogen bond O1-H···O6 2.13 Å, 0.044
- 5: H12-O1-C2-C3 -179°; O1-C2-C3-C4 58°; C2-C3-C4-C5 72°; C4-C5-O6-H19 -71°, 0.078